## Calculated isomers (gas phase, 298.15 K, ±0.3 kcal/mol)

### C4H9NOSi

isomer	relative enthalpy (kcal/mol)
C[C@H]1NC(=O)[C@@H]1[SiH3]	19.7
CC#C[SiH2]OCN	18.0
CC[SiH2]OCC#N	0.0

### C12H14N2

isomer	relative enthalpy (kcal/mol)
C#CCN(C)/C=C\c1ccc(N)cc1	3.2
C#CCN(C)/C=C/c1ccc(N)cc1	0.0